## Calculated geometry (isolated molecules, Å, at the energy minimum)

26
C6H12N2O5S
H -1.007 -2.292 1.462
C 0.998 0.433 -2.128
H 0.295 2.462 -3.605
H -2.048 -1.555 3.570
N 1.689 -0.085 -1.042
C 0.113 -0.489 1.135
H 0.279 -2.030 2.655
O 2.352 -1.713 0.640
H 1.942 2.612 -4.279
O 0.385 -2.208 -0.803
C 1.195 1.928 -3.894
O 1.797 1.315 -2.747
O -0.116 0.147 -2.461
C -0.494 -1.541 2.062
O -2.458 -0.127 2.203
H -0.978 -0.143 3.639
H -1.293 1.556 2.043
H 0.946 1.173 -4.634
C -1.499 -0.837 2.966
S 1.174 -1.299 -0.049
C -1.826 0.849 1.397
H 0.773 0.178 1.698
H -2.616 1.365 0.860
H 2.633 0.230 -0.883
N -0.881 0.313 0.449
H -1.357 -0.242 -0.254
SMILES: COC(=O)NS(=O)(=O)[C@@H]1CCOCN1

21
C6H5FN4O4S
C 0.141 1.091 -1.296
H -0.866 3.416 -0.665
N 0.144 -0.083 4.857
C 0.003 -0.628 3.847
N 0.510 -0.840 1.483
H -0.615 -0.364 -2.571
C -0.144 -1.267 2.581
O -0.478 1.956 -2.092
H 1.067 -0.004 1.362
N -0.010 -0.189 -1.784
C -0.760 -2.546 1.031
H -0.963 3.888 -2.385
O 0.305 -2.592 -1.923
N -0.919 -2.316 2.340
O 0.735 1.366 -0.282
H 0.625 3.646 -1.603
C -0.410 3.322 -1.646
C 0.116 -1.653 0.450
S 0.769 -1.503 -1.144
F -1.388 -3.529 0.439
O 2.139 -1.171 -0.998
SMILES: COC(=O)NS(=O)(=O)c1[nH]c(C#N)nc1F

30
C9H6BrN5O7S2
H 1.386 3.810 1.297
N -1.495 1.836 -3.395
C 0.907 2.843 1.326
N -1.151 1.882 -2.083
O -0.547 -1.093 -1.453
C 1.259 -2.500 -2.772
C -0.848 1.359 0.633
O 1.016 -2.721 -1.371
C 0.079 -1.929 -0.858
S -3.358 0.691 -2.273
O -2.039 1.159 -0.031
C -0.318 0.319 1.398
O 2.082 -1.332 2.332
O 1.401 -0.355 4.152
C -2.061 1.299 -1.359
N 1.481 -0.461 2.948
C 0.843 0.589 2.136
O -0.804 -1.814 2.773
C -0.247 2.612 0.604
C 1.461 1.828 2.099
N -0.074 -2.211 0.492
H 0.349 -2.672 -3.338
S -1.050 -1.311 1.468
O -2.345 -1.272 0.910
H -0.686 3.390 -0.000
N -2.603 1.268 -3.669
Br 3.048 2.161 3.041
H 2.026 -3.216 -3.042
H 0.685 -2.678 0.969
H 1.602 -1.482 -2.933
SMILES: COC(=O)NS(=O)(=O)c1c(Oc2nnns2)ccc(Br)c1[N+](=O)[O-]

47
C16H24N2O4S
C 0.766 -1.611 -1.331
H 2.636 1.114 -0.687
H 0.645 -4.999 3.999
O 0.157 -4.290 2.180
H 1.538 -3.526 3.528
H -0.454 -0.012 0.633
H -2.723 0.269 0.905
H -1.779 4.428 1.608
C 2.365 0.141 -1.079
N -0.387 -3.536 0.169
C -0.498 3.471 -0.687
H -0.538 2.690 -2.730
C -0.046 2.481 -1.781
C -0.774 1.349 -1.015
C -3.066 1.222 1.307
C -2.534 3.645 1.685
H -1.132 2.036 1.740
H -0.805 4.468 -0.996
H 0.748 1.261 0.509
O -1.743 -1.563 -0.582
H -3.329 1.077 2.356
C -0.006 -3.183 1.441
C 0.139 0.563 -0.071
H -3.975 1.502 0.771
H -0.158 -3.404 4.032
S -0.742 -2.455 -1.052
N 4.550 -0.023 -2.087
O 0.166 -2.056 1.824
C 3.310 -0.573 -1.816
C 1.082 -0.339 -0.822
H 1.022 2.365 -1.961
H -1.350 0.652 -1.619
C 2.959 -1.826 -2.330
C -1.599 2.460 -0.298
H 5.280 -0.678 -2.308
H -2.492 2.661 -0.899
C 1.701 -2.333 -2.080
H -3.408 3.966 1.115
H -2.830 3.561 2.731
O -1.000 -3.332 -2.148
C 0.574 -4.027 3.526
H 3.668 -2.390 -2.920
H 4.851 0.703 -1.460
H 1.422 -3.299 -2.476
H 0.246 3.565 0.107
H -0.441 -4.508 -0.085
C -2.014 2.314 1.153
SMILES: COC(=O)NS(=O)(=O)c1ccc(N)cc1C[C@@H]1CC[C@@H]1C(C)C

39
C11H18BNO6SSi
N -1.048 -2.820 1.538
O -0.275 -1.451 -2.738
C 0.728 0.860 -0.593
O -1.886 -1.503 -1.042
O 1.359 -3.476 1.831
H 1.301 4.054 -1.300
S 0.479 -2.876 0.894
H -1.762 -2.746 0.823
C 0.258 3.754 -1.404
H 0.804 2.492 -4.273
C 1.086 1.746 -3.527
H 0.223 -1.324 5.324
H 0.657 -1.320 -2.914
H 2.151 1.862 -3.326
C 0.370 -0.497 -0.423
O -0.379 -2.019 3.537
C 0.924 -1.189 0.663
C 2.164 0.713 1.387
C -1.428 -2.260 2.753
Si 0.074 1.982 -1.972
H 2.209 -1.213 2.372
O -2.577 -2.041 3.030
H -1.253 -0.534 4.696
H -1.347 -2.174 5.365
C -0.723 -1.474 4.817
H -0.242 3.924 -0.450
C 1.620 1.432 0.330
C -1.729 1.655 -2.325
H 2.856 1.187 2.069
C 1.811 -0.617 1.564
H -2.321 1.618 -1.410
H -0.198 4.416 -2.142
B -0.612 -1.219 -1.439
H 0.925 0.765 -3.973
H 1.900 2.472 0.222
H -2.380 -1.931 -1.747
H -1.884 0.724 -2.869
O 0.264 -3.439 -0.402
H -2.119 2.465 -2.945
SMILES: COC(=O)NS(=O)(=O)c1cccc([Si](C)(C)C)c1B(O)O

28
C10H11NO5S
C -2.071 0.644 -0.278
C -0.386 2.384 -0.877
C 1.873 1.841 -1.524
H -1.139 3.127 -0.650
H 2.092 -0.880 3.478
O -2.188 0.056 0.776
N -0.125 -2.049 0.520
C 0.288 0.094 -1.085
C -3.242 1.034 -1.128
O 0.980 -2.322 -1.704
O 0.600 -2.036 2.614
H 2.301 -0.272 -1.681
H 2.433 -2.618 3.395
O -1.438 -1.786 -1.509
O 2.090 -1.601 0.972
H 1.129 3.840 -1.297
C -0.703 1.033 -0.779
H -3.194 0.447 -2.046
H -1.028 -1.896 0.950
H -3.186 2.085 -1.409
H 2.867 2.153 -1.807
S -0.087 -1.629 -1.079
C 0.979 -1.866 1.344
C 1.661 -1.873 3.564
C 0.897 2.786 -1.238
C 1.567 0.486 -1.454
H -4.168 0.826 -0.601
H 1.199 -2.010 4.534
SMILES: COC(=O)NS(=O)(=O)c1ccccc1C(C)=O